Heats of reaction (computed, gas phase, 298.15 K, from a machine-learned potential, ±0.03 eV)

| reaction | heat of reaction (eV) |
| --- | --- |
| CC(C)(C)C1NC(=O)C1c1ccccc1 + ClCl (chlorine) = CC(C)(C)C1NC(=O)C1c1cccc(Cl)c1 + Cl (hydrogen chloride) | -1.290 |
| CC(C)C1C(=O)NC1F + C (methane) = CC1C(=O)NC1F + CCC (propane) | 0.213 |